# Calculated reaction energies (isolated molecules, 298.15 K, ±0.03 eV)

reaction	type	heat of reaction (eV)	ΔG (eV)
CC(=O)OC1CCN(C(=O)O)C1 + CN -> CNC(=O)N1CCC(OC(C)=O)C1 + O	condensation of the acid with methylamine	-0.149	-0.114
CC(=O)OC1CCN(C(=O)O)C1 + C -> CC + O=COC1CCN(C(=O)O)C1	exchange of groups with methane	0.445	0.433
CC(=O)OC1CCN(C(=O)O)C1 + ClCl -> CC(=O)OC1CCN(C(=O)O)C1Cl + Cl	chlorination of a saturated carbon	-1.346	-1.321
CC(=O)OC1CCN(C(=O)O)C1 + O -> CC(=O)O + O=C(O)N1CCC(O)C1	hydrolysis of the C(=O)-O bond	0.160	0.095